# Isomers (computed, gas phase, 298.15 K, ±0.2 kcal/mol)

## C7H14ClNO

isomer	ΔH relative to the lowest isomer listed (kcal/mol)
OC[C@@H]1CCC[C@H](Cl)CN1	0.9
OC[C@@H]1CCC[C@@H](Cl)CN1	0.0

## C14H20O

isomer	ΔH relative to the lowest isomer listed (kcal/mol)
Cc1ccc(C/C(O)=C\C(C)(C)C)cc1	3.2
Cc1ccc(C/C(O)=C/C(C)(C)C)cc1	0.0

## C8H10N2O

isomer	ΔH relative to the lowest isomer listed (kcal/mol)
CC/C(=N\O)c1ccncc1	0.0
CC/C(=N/O)c1ccncc1	2.1